# Electron affinities of radicals (computed, gas phase, 298.15 K, from a machine-learned potential, ±3 kJ/mol)

radical	anion	electron affinity (kJ/mol)
[NH]c1ccc(COC(=N)C[N+](=O)[O-])cc1	N=C(C[N+](=O)[O-])OCc1ccc([NH-])cc1	205.2
N=C(C[SiH3])OCB([O])O	N=C(C[SiH3])OCB([O-])O	334.4
N=C(Cc1ccc(C(F)(F)F)cc1)OC[S]	N=C(Cc1ccc(C(F)(F)F)cc1)OC[S-]	240.9